Relaxed molecules, calculated positions (Å). Atoms in no particular order

atom x y z
H1 1.562 1.221 2.627
C2 -1.374 1.966 1.055
C3 1.067 0.257 2.591
H4 1.777 -3.057 2.567
C5 -0.764 1.405 -2.556
C6 -0.324 0.206 2.526
H7 -0.694 -3.170 2.451
C8 1.274 -1.475 -4.062
C9 0.046 0.213 -2.702
C10 -0.946 -1.040 2.474
H11 -2.103 1.314 2.939
H12 -1.786 2.826 -1.416
H13 -1.958 2.877 0.969
H14 2.901 -0.853 2.658
H15 0.352 -0.323 -1.813
C16 0.440 -0.254 -3.893
F17 2.382 -1.177 -4.802
C18 1.823 -0.910 2.606
H19 -0.640 2.260 3.024
H20 0.758 -2.288 -4.574
C21 1.191 -2.148 2.555
H22 -0.337 0.476 0.016
C23 -0.923 1.382 -0.065
H24 0.159 0.241 -4.814
F25 1.706 -1.953 -2.868
H26 -2.027 -1.092 2.418
C27 -1.190 1.922 -1.384
H28 -1.038 1.915 -3.472
C29 -1.135 1.469 2.454
C30 -0.197 -2.211 2.490

Bonds of each atom but hydrogen, with their lengths:
C2: H13 1.086, C23 1.341, C29 1.504
C3: H1 1.084, C6 1.393, C18 1.391
C5: C9 1.449, C27 1.350, H28 1.084
C6: C3 1.393, C10 1.394, C29 1.503
C8: C16 1.488, F17 1.365, H20 1.091, F25 1.357
C9: C5 1.449, H15 1.082, C16 1.339
C10: C6 1.394, H26 1.084, C30 1.390
C16: C8 1.488, C9 1.339, H24 1.083
F17: C8 1.365
C18: C3 1.391, H14 1.081, C21 1.391
C21: H4 1.082, C18 1.391, C30 1.391
C23: C2 1.341, H22 1.082, C27 1.450
F25: C8 1.357
C27: C5 1.350, H12 1.083, C23 1.450
C29: C2 1.504, C6 1.503, H11 1.094, H19 1.093
C30: H7 1.081, C10 1.390, C21 1.391

Double bonds: C2=C23, C5=C27, C9=C16
Aromatic bonds: C3:C6, C3:C18, C6:C10, C10:C30, C18:C21, C21:C30

SMILES: FC(F)/C=C/C=C\C=C\Cc1ccccc1

Atoms in the order of the SMILES: F17, C8, F25, C16, C9, C5, C27, C23, C2, C29, C6, C3, C18, C21, C30, C10


atom x y z
C1 -0.313 1.265 0.091
H2 -0.322 -4.442 1.565
H3 -0.639 -0.472 1.821
H4 -0.374 3.756 -2.328
N5 0.390 0.029 0.105
C6 -0.617 -3.398 1.483
H7 -1.271 4.886 -1.291
H8 2.145 -2.056 -0.765
H9 -1.310 -3.286 0.651
C10 0.089 -0.769 1.057
O11 -1.490 1.370 0.330
H12 -1.743 3.174 -1.341
C13 1.351 -2.734 -0.461
H14 1.725 -3.756 -0.525
H15 0.989 2.167 -1.316
H16 0.504 -2.607 -1.134
P17 0.897 -2.377 1.272
C18 -0.903 3.868 -1.376
H19 1.436 2.429 0.366
C20 0.590 2.410 -0.322
H21 -1.117 -3.119 2.409
O22 -0.019 3.662 -0.291

Bonds of each atom but hydrogen, with their lengths:
C1: N5 1.422, O11 1.206, C20 1.516
N5: C1 1.422, C10 1.278
C6: H2 1.088, H9 1.089, P17 1.838, H21 1.089
C10: H3 1.096, N5 1.278, P17 1.812
O11: C1 1.206
C13: H8 1.087, H14 1.090, H16 1.089, P17 1.827
P17: C6 1.838, C10 1.812, C13 1.827
C18: H4 1.095, H7 1.086, H12 1.090, O22 1.415
C20: C1 1.516, H15 1.098, H19 1.091, O22 1.393
O22: C18 1.415, C20 1.393

Double bonds: C1=O11, N5=C10

SMILES: COCC(=O)/N=C/P(C)C

Atoms in the order of the SMILES: C18, O22, C20, C1, O11, N5, C10, P17, C13, C6